Relaxed molecules, calculated positions (Å). Atoms in the order of the SMILES, hydrogens last

CC#C/C=C/C=C\C=C/C:

atom x y z
C1 -3.003 -1.355 -4.432
C2 -1.924 -1.387 -3.452
C3 -1.030 -1.407 -2.637
C4 0.033 -1.453 -1.695
C5 0.128 -0.627 -0.632
C6 1.218 -0.701 0.310
C7 1.387 0.080 1.401
C8 0.499 1.143 1.823
C9 0.664 1.924 2.906
C10 1.780 1.869 3.898
H11 -2.692 -0.823 -5.330
H12 -3.291 -2.364 -4.721
H13 -3.878 -0.853 -4.027
H14 0.801 -2.201 -1.854
H15 -0.647 0.115 -0.488
H16 1.962 -1.464 0.111
H17 2.262 -0.108 2.010
H18 -0.376 1.328 1.212
H19 -0.090 2.680 3.090
H20 2.514 1.102 3.668
H21 2.295 2.829 3.943
H22 1.389 1.674 4.898

Bonds of each atom but hydrogen, with their lengths:
C1: C2 1.458, H11 1.089, H12 1.088, H13 1.087
C2: C1 1.458, C3 1.210
C3: C2 1.210, C4 1.421
C4: C3 1.421, C5 1.350, H14 1.084
C5: C4 1.350, C6 1.443, H15 1.083
C6: C5 1.443, C7 1.352, H16 1.084
C7: C6 1.352, C8 1.448, H17 1.083
C8: C7 1.448, C9 1.345, H18 1.083
C9: C8 1.345, C10 1.494, H19 1.083
C10: C9 1.494, H20 1.086, H21 1.090, H22 1.091

Double bonds: C4=C5, C6=C7, C8=C9
Triple bond: C2#C3

Angles: C1–C2–C3 180°, C2–C3–C4 179°, C3–C4–C5 124°, C4–C5–C6 122°, C5–C6–C7 126°, C6–C7–C8 126°, C7–C8–C9 126°, C8–C9–C10 127°

COC(F)(CCF)OC:

atom x y z
C1 -0.391 -2.082 0.319
O2 -0.658 -0.701 0.544
C3 0.399 0.156 0.361
F4 1.419 -0.232 1.233
C5 1.001 0.191 -1.030
C6 -0.004 0.500 -2.114
F7 -0.702 -0.651 -2.465
O8 0.000 1.420 0.677
C9 -0.646 1.556 1.944
H10 0.452 -2.414 0.920
H11 -1.288 -2.608 0.628
H12 -0.208 -2.276 -0.735
H13 1.499 -0.753 -1.243
H14 1.763 0.970 -1.011
H15 -0.729 1.239 -1.782
H16 0.498 0.854 -3.013
H17 -1.628 1.091 1.929
H18 -0.039 1.115 2.731
H19 -0.738 2.624 2.108

Bonds of each atom but hydrogen, with their lengths:
C1: O2 1.424, H10 1.087, H11 1.085, H12 1.087
O2: C1 1.424, C3 1.373
C3: O2 1.373, F4 1.397, C5 1.516, O8 1.363
F4: C3 1.397
C5: C3 1.516, C6 1.510, H13 1.088, H14 1.090
C6: C5 1.510, F7 1.391, H15 1.087, H16 1.089
F7: C6 1.391
O8: C3 1.363, C9 1.429
C9: O8 1.429, H17 1.087, H18 1.087, H19 1.084

Angles: C1–O2–C3 116°, O2–C3–F4 108°, O2–C3–C5 116°, O2–C3–O8 109°, F4–C3–C5 107°, F4–C3–O8 109°, C5–C3–O8 108°, C3–C5–C6 114°, C5–C6–F7 110°, C3–O8–C9 115°

OOCc1ccccc1:

atom x y z
O1 1.269 1.556 2.160
O2 2.206 1.069 1.170
C3 1.570 1.219 -0.095
C4 0.398 0.297 -0.266
C5 -0.899 0.797 -0.318
C6 -1.984 -0.064 -0.455
C7 -1.776 -1.435 -0.535
C8 -0.481 -1.944 -0.478
C9 0.599 -1.082 -0.344
H10 0.831 0.736 2.416
H11 2.369 0.980 -0.798
H12 1.273 2.260 -0.230
H13 -1.058 1.866 -0.248
H14 -2.988 0.336 -0.494
H15 -2.617 -2.106 -0.642
H16 -0.316 -3.010 -0.542
H17 1.606 -1.476 -0.298

Bonds of each atom but hydrogen, with their lengths:
O1: O2 1.447, H10 0.964
O2: O1 1.447, C3 1.424
C3: O2 1.424, C4 1.501, H11 1.091, H12 1.091
C4: C3 1.501, C5 1.391, C9 1.396
C5: C4 1.391, C6 1.392, H13 1.083
C6: C5 1.392, C7 1.389, H14 1.081
C7: C6 1.389, C8 1.393, H15 1.081
C8: C7 1.393, C9 1.388, H16 1.081
C9: C4 1.396, C8 1.388, H17 1.082

Aromatic bonds: C4:C5, C4:C9, C5:C6, C6:C7, C7:C8, C8:C9

Angles: O1–O2–C3 106°, O2–C3–C4 113°, C3–C4–C5 121°, C3–C4–C9 120°, C5–C4–C9 119°, C4–C5–C6 121°, C5–C6–C7 120°, C6–C7–C8 120°, C7–C8–C9 120°, C4–C9–C8 120°